A distorted molecule, calculated positions (Å) and forces (eV/Å, ±0.009). Atoms in the order of the SMILES, hydrogens last

CC(=O)N[C@@H](Cl)Cc1ccc(C(F)(F)F)cc1:

Energy above the relaxed shape: 0.631 eV

atom x y z Fx Fy Fz
C1 -1.036 3.585 1.431 -0.024 0.002 -0.006
C2 -1.507 3.105 0.084 -0.192 0.650 -0.010
O3 -2.196 3.771 -0.658 0.117 -0.201 0.146
N4 -1.097 1.831 -0.247 0.377 -0.523 -1.479
C5 -1.261 1.336 -1.564 0.506 0.250 0.680
Cl6 0.435 1.896 -2.825 -1.995 -0.703 1.460
C7 -1.445 -0.177 -1.598 0.754 0.186 -0.427
C8 -0.390 -0.936 -0.842 0.040 -0.062 0.105
C9 0.813 -1.296 -1.445 -0.007 0.002 -0.049
C10 1.800 -1.961 -0.726 -0.051 0.002 0.042
C11 1.584 -2.272 0.610 0.014 0.003 -0.018
C12 2.628 -2.984 1.419 0.026 0.006 -0.018
F13 3.008 -2.253 2.478 -0.005 -0.004 -0.002
F14 3.725 -3.255 0.710 -0.036 0.003 0.017
F15 2.167 -4.145 1.903 0.002 -0.004 0.001
C16 0.385 -1.929 1.227 0.017 -0.010 0.014
C17 -0.593 -1.267 0.502 -0.024 0.031 -0.045
H18 -0.938 2.771 2.146 0.001 -0.004 0.002
H19 -0.061 4.057 1.309 0.006 -0.013 -0.011
H20 -1.735 4.327 1.803 0.011 -0.015 -0.006
H21 -0.401 1.389 0.330 0.030 -0.084 0.050
H22 -2.106 1.850 -2.009 0.480 0.308 -0.441
H23 -1.470 -0.491 -2.640 -0.006 -0.009 -0.004
H24 -2.424 -0.382 -1.161 -0.051 0.150 0.006
H25 0.982 -1.051 -2.484 0.004 0.042 -0.010
H26 2.728 -2.236 -1.201 0.008 0.005 -0.012
H27 0.218 -2.185 2.264 -0.001 -0.001 0.004
H28 -1.531 -1.008 0.977 0.000 -0.009 0.009